One bond to hydrogen stretched or pressed, calculated positions (Å) and forces (kcal/mol/Å, ±0.2). Atoms in the order of the SMILES, hydrogens last

| molecule | bond | relaxed length (Å) | length (Å) | force on H, away from its neighbour (kcal/mol/Å) | energy above the relaxed shape (kcal/mol) |
| --- | --- | --- | --- | --- | --- |
| O=C[C@@H](Cc1ccc(F)cc1)Oc1ccccc1 | C16–H29 | 1.080 | 1.296 | -97.0 | 12.8 |
| FC(F)/C=C\C=C/Cl | C4–H10 | 1.082 | 0.952 | 154.2 | 8.8 |

# O=C[C@@H](Cc1ccc(F)cc1)Oc1ccccc1

O1: at (-1.266, 1.221, -2.478); force (-0.2, 0.3, -1.2)
C2: at (-0.888, 0.797, -1.416); force (0.3, -0.6, 1.2)
C3: at (-0.323, -0.606, -1.251); force (0.6, 0.5, -0.3)
C4: at (1.119, -0.642, -1.760); force (-0.3, 0.1, 0.1)
C5: at (2.003, 0.389, -1.109); force (-0.4, -0.3, -0.3)
C6: at (2.596, 0.145, 0.130); force (-0.2, -0.6, 0.0)
C7: at (3.376, 1.111, 0.753); force (0.4, -0.1, 0.7)
C8: at (3.551, 2.328, 0.120); force (0.1, 0.6, -0.4)
F9: at (4.301, 3.269, 0.717); force (0.0, -0.3, 0.0)
C10: at (2.984, 2.607, -1.109); force (-0.2, 0.0, -0.1)
C11: at (2.209, 1.626, -1.718); force (0.2, 0.1, 0.4)
O12: at (-0.295, -0.977, 0.113); force (-0.6, -0.1, 0.4)
C13: at (-1.497, -1.136, 0.747); force (0.5, -0.1, 0.5)
C14: at (-1.418, -1.434, 2.109); force (-1.7, 0.2, -1.8)
C15: at (-2.579, -1.612, 2.844); force (-3.2, -0.7, 3.6)
C16: at (-3.827, -1.491, 2.235); force (-72.5, -10.9, 46.2)
C17: at (-3.896, -1.197, 0.882); force (-5.7, -0.7, 2.1)
C18: at (-2.737, -1.020, 0.126); force (1.4, -0.1, 0.9)
H19: at (-0.894, 1.413, -0.500); force (0.0, 0.0, -0.1)
H20: at (-0.929, -1.304, -1.835); force (0.0, 0.0, 0.0)
H21: at (1.085, -0.478, -2.837); force (0.0, 0.0, 0.0)
H22: at (1.502, -1.647, -1.585); force (0.1, 0.0, 0.1)
H23: at (2.440, -0.808, 0.616); force (0.1, 0.2, -0.2)
H24: at (3.844, 0.934, 1.710); force (-0.1, 0.0, -0.1)
H25: at (3.147, 3.569, -1.571); force (0.2, 0.1, -0.1)
H26: at (1.756, 1.830, -2.679); force (-0.1, 0.1, -0.1)
H27: at (-0.443, -1.522, 2.564); force (0.2, 0.1, 0.5)
H28: at (-2.509, -1.843, 3.897); force (0.2, 0.0, 0.1)
H29: at (-4.912, -1.652, 2.926); force (81.2, 12.0, -51.7)
H30: at (-4.857, -1.102, 0.397); force (0.3, 0.1, -0.2)
H31: at (-2.826, -0.796, -0.926); force (-0.4, 0.0, -0.2)

# FC(F)/C=C\C=C/Cl

F1: at (0.304, 1.458, 2.612); force (0.0, 0.3, -0.3)
C2: at (0.900, 0.710, 1.642); force (-1.1, -4.1, 0.3)
F3: at (2.243, 0.875, 1.799); force (-0.1, 0.4, -0.3)
C4: at (0.488, 1.205, 0.304); force (-31.9, -143.0, 25.9)
C5: at (-0.126, 0.480, -0.641); force (-0.4, -2.4, 0.9)
C6: at (-0.507, -0.915, -0.538); force (0.0, 0.0, -0.3)
C7: at (-1.109, -1.616, -1.506); force (-0.1, -0.2, -0.2)
Cl8: at (-1.525, -0.969, -3.046); force (-0.1, 0.0, 0.0)
H9: at (0.670, -0.334, 1.841); force (0.3, 0.5, 0.3)
H10: at (0.693, 2.121, 0.146); force (33.2, 148.2, -26.5)
H11: at (-0.371, 0.970, -1.575); force (0.2, 0.1, 0.2)
H12: at (-0.307, -1.460, 0.374); force (0.0, 0.1, -0.1)
H13: at (-1.382, -2.652, -1.391); force (0.1, -0.1, 0.0)